## Tautomers (calculated, gas phase, 298.15 K, machine-learned potential, ±3 kJ/mol)

{"tautomer_a": "Cc1c[nH]c(CNc2ccc3c(c2)CCC3)n1", "tautomer_b": "Cc1cnc(CNc2ccc3c(c2)CCC3)[nH]1", "delta_h_a_to_b_kj_per_mol": 2, "delta_g_a_to_b_kj_per_mol": 3}